**Conformers, calculated (isolated molecules, atoms numbered as in the SMILES, hydrogens last, ±0.4 kJ/mol)**

NCC(=S)CC1CCC1:

{"conformer": "1", "shape": "H10-N1-C2-C3 -57°; N1-C2-C3-S4 3°; C2-C3-C5-C6 96°; C3-C5-C6-C7 -70°", "energy_above_the_lowest_kj_per_mol": 0.0}
{"conformer": "2", "shape": "H10-N1-C2-C3 51°; N1-C2-C3-S4 -10°; C2-C3-C5-C6 -95°; C3-C5-C6-C7 40°", "energy_above_the_lowest_kj_per_mol": 4.7}
{"conformer": "3", "shape": "H10-N1-C2-C3 -57°; N1-C2-C3-S4 99°; C2-C3-C5-C6 -85°; C3-C5-C6-C7 -173°", "energy_above_the_lowest_kj_per_mol": 9.1}
{"conformer": "4", "shape": "H10-N1-C2-C3 -59°; N1-C2-C3-S4 -68°; C2-C3-C5-C6 -67°; C3-C5-C6-C7 -171°", "energy_above_the_lowest_kj_per_mol": 9.7}
{"conformer": "5", "shape": "H10-N1-C2-C3 -74°; N1-C2-C3-S4 120°; C2-C3-C5-C6 -94°; C3-C5-C6-C7 70°", "energy_above_the_lowest_kj_per_mol": 9.8}

NCC(=S)CC=O:

{"conformer": "1", "shape": "H8-N1-C2-C3 -72°; N1-C2-C3-S4 152°; C2-C3-C5-C6 82°; C3-C5-C6-O7 0°", "energy_above_the_lowest_kj_per_mol": 0.0}
{"conformer": "2", "shape": "H8-N1-C2-C3 -86°; N1-C2-C3-S4 145°; C2-C3-C5-C6 -59°; C3-C5-C6-O7 -4°", "energy_above_the_lowest_kj_per_mol": 1.7}
{"conformer": "3", "shape": "H8-N1-C2-C3 -82°; N1-C2-C3-S4 -154°; C2-C3-C5-C6 69°; C3-C5-C6-O7 -83°", "energy_above_the_lowest_kj_per_mol": 4.3}
{"conformer": "4", "shape": "H8-N1-C2-C3 -160°; N1-C2-C3-S4 -100°; C2-C3-C5-C6 -57°; C3-C5-C6-O7 124°", "energy_above_the_lowest_kj_per_mol": 6.9}
{"conformer": "5", "shape": "H8-N1-C2-C3 55°; N1-C2-C3-S4 -108°; C2-C3-C5-C6 93°; C3-C5-C6-O7 -110°", "energy_above_the_lowest_kj_per_mol": 7.1}

NCC(=S)CCl:

{"conformer": "1", "shape": "H7-N1-C2-C3 -82°; N1-C2-C3-S4 125°; C2-C3-C5-Cl6 -63°", "energy_above_the_lowest_kj_per_mol": 0.0}
{"conformer": "2", "shape": "H7-N1-C2-C3 156°; N1-C2-C3-S4 -147°; C2-C3-C5-Cl6 56°", "energy_above_the_lowest_kj_per_mol": 0.0}
{"conformer": "3", "shape": "H7-N1-C2-C3 58°; N1-C2-C3-S4 -77°; C2-C3-C5-Cl6 -52°", "energy_above_the_lowest_kj_per_mol": 2.1}
{"conformer": "4", "shape": "H7-N1-C2-C3 -73°; N1-C2-C3-S4 -83°; C2-C3-C5-Cl6 -48°", "energy_above_the_lowest_kj_per_mol": 12.6}

NCC(=S)CO:

{"conformer": "1", "shape": "H7-N1-C2-C3 -72°; N1-C2-C3-S4 130°; C2-C3-C5-O6 -21°; C3-C5-O6-H13 60°; hydrogen bond O6-H···N1 2.07 Å", "energy_above_the_lowest_kj_per_mol": 0.0}
{"conformer": "2", "shape": "H7-N1-C2-C3 -170°; N1-C2-C3-S4 -101°; C2-C3-C5-O6 -172°; C3-C5-O6-H13 -9°", "energy_above_the_lowest_kj_per_mol": 0.7}
{"conformer": "3", "shape": "H7-N1-C2-C3 -164°; N1-C2-C3-S4 -111°; C2-C3-C5-O6 70°; C3-C5-O6-H13 69°", "energy_above_the_lowest_kj_per_mol": 14.0}

NCC(=S)Cc1ccc(Cl)cc1:

{"conformer": "1", "shape": "H13-N1-C2-C3 -64°; N1-C2-C3-S4 -7°; C2-C3-C5-C6 -79°; C3-C5-C6-C7 -71°", "energy_above_the_lowest_kj_per_mol": 0.0}
{"conformer": "2", "shape": "H13-N1-C2-C3 -167°; N1-C2-C3-S4 -133°; C2-C3-C5-C6 63°; C3-C5-C6-C7 -103°", "energy_above_the_lowest_kj_per_mol": 4.7}
{"conformer": "3", "shape": "H13-N1-C2-C3 58°; N1-C2-C3-S4 -78°; C2-C3-C5-C6 -62°; C3-C5-C6-C7 -75°", "energy_above_the_lowest_kj_per_mol": 7.8}
{"conformer": "4", "shape": "H13-N1-C2-C3 -62°; N1-C2-C3-S4 -103°; C2-C3-C5-C6 74°; C3-C5-C6-C7 -107°", "energy_above_the_lowest_kj_per_mol": 9.7}

NCC(=S)Cl:

{"conformer": "1", "shape": "H6-N1-C2-C3 -60°; N1-C2-C3-S4 -118°", "energy_above_the_lowest_kj_per_mol": 0.0}
{"conformer": "2", "shape": "H6-N1-C2-C3 171°; N1-C2-C3-S4 -127°", "energy_above_the_lowest_kj_per_mol": 8.1}